Geometry (calculated, isolated molecules, Å, at the energy minimum)

**O=C(c1nc[nH]c1O)c1ncsc1[C@H](O)c1cccc2c1OCC2, C16H13N3O4S**

37
O=C(c1nc[nH]c1O)c1ncsc1[C@H](O)c1cccc2c1OCC2 C16H13N3O4S
O -1.5351 0.9040 -1.5503
C -0.3734 1.1641 -1.2137
C 0.7015 0.4104 -1.8028
N 2.0731 0.5296 -1.6258
C 2.6002 -0.3990 -2.3704
N 1.6436 -1.1302 -3.0418
C 0.4417 -0.6199 -2.6823
O -0.7070 -1.0763 -3.1442
C -0.0995 2.2542 -0.2413
N -0.7057 3.4657 -0.4789
C -0.4181 4.2992 0.4758
S 0.5735 3.6679 1.7254
C 0.6383 2.1614 0.9106
C 1.4050 1.0111 1.5255
O 2.7543 1.0355 1.1167
C 0.7347 -0.3265 1.2650
C 1.4630 -1.4390 0.8352
C 0.8432 -2.6470 0.5350
C -0.5408 -2.7878 0.6652
C -1.2732 -1.7074 1.1195
C -0.6318 -0.5127 1.4293
O -1.4838 0.4435 1.8930
C -2.8208 -0.0049 1.5637
C -2.7380 -1.5298 1.4192
H 3.6507 -0.6048 -2.4758
H 1.7931 -1.8919 -3.6788
H -1.3720 -0.4933 -2.7086
H -0.7634 5.3209 0.4977
H 1.4264 1.1758 2.6051
H 2.7439 1.0022 0.1442
H 2.5317 -1.3327 0.7197
H 1.4394 -3.4828 0.1965
H -1.0241 -3.7241 0.4213
H -3.4791 0.3330 2.3576
H -3.0976 0.4651 0.6195
H -3.3878 -1.8955 0.6270
H -3.0059 -2.0382 2.3469

Rotational constants (GHz): 0.313, 0.249, 0.206

**O=C(c1nc[nH]n1)[C@H]1CNCC[C@H]1CCCc1ncn[nH]1, C13H19N7O**

40
O=C(c1nc[nH]n1)[C@H]1CNCC[C@H]1CCCc1ncn[nH]1 C13H19N7O
O -3.0044 1.3215 0.4424
C -1.8107 1.1483 0.5831
C -0.8434 2.0335 -0.1226
N -1.1864 2.9323 -1.0880
C -0.0142 3.3752 -1.4912
N 0.9803 2.7910 -0.7956
N 0.4630 1.9205 0.0816
C -1.2318 0.0266 1.4278
C -2.0710 -0.1904 2.7010
N -3.3821 -0.7807 2.4941
C -3.2934 -2.0204 1.7353
C -2.5410 -1.8775 0.4144
C -1.1436 -1.3074 0.6411
C -0.3607 -1.2094 -0.6687
C 1.1401 -0.9882 -0.4850
C 1.7856 -0.4130 -1.7520
C 3.1505 0.1317 -1.5119
N 3.4757 1.3987 -1.2840
C 4.8235 1.3480 -1.0911
N 5.3535 0.1472 -1.1832
N 4.2656 -0.6128 -1.4521
H 0.1586 4.1035 -2.2643
H 1.9830 2.7342 -0.9753
H -0.2249 0.3250 1.7227
H -2.1962 0.7564 3.2266
H -1.5027 -0.8539 3.3598
H -3.9395 -0.1188 1.9684
H -4.3026 -2.3931 1.5629
H -2.7801 -2.7578 2.3610
H -2.4581 -2.8520 -0.0736
H -3.1018 -1.2227 -0.2582
H -0.6088 -2.0009 1.3038
H -0.5270 -2.1266 -1.2407
H -0.7780 -0.4014 -1.2771
H 1.6235 -1.9303 -0.2141
H 1.3147 -0.2880 0.3284
H 1.8227 -1.1674 -2.5405
H 1.1730 0.4071 -2.1238
H 5.4235 2.2153 -0.8812
H 4.3655 -1.6033 -1.5803

Rotational constants (GHz): 0.564, 0.194, 0.160

**O=C(c1ncc(O)c2n[nH]nc12)C1CCCCC1, C12H14N4O2**

32
O=C(c1ncc(O)c2n[nH]nc12)C1CCCCC1 C12H14N4O2
O -1.4976 -0.8695 0.8948
C -0.5258 -0.1541 0.7661
C 0.8331 -0.7879 0.6859
N 1.8860 -0.0642 0.9982
C 3.1390 -0.5959 1.0057
C 3.4191 -1.9001 0.6799
O 4.6811 -2.3765 0.7001
C 2.3119 -2.6935 0.3212
N 2.2632 -3.9803 -0.0677
N 0.9673 -4.1380 -0.2753
N 0.1573 -3.1230 -0.0701
C 1.0119 -2.1526 0.3267
C -0.5889 1.3556 0.6910
C -1.9727 1.8951 1.0525
C -3.0226 1.6549 -0.0316
C -2.5478 2.1499 -1.3933
C -1.2107 1.5167 -1.7625
C -0.1579 1.8347 -0.7068
H 3.9422 0.0697 1.2878
H 4.6643 -3.3030 0.4400
H 0.6021 -5.0247 -0.5815
H 0.1532 1.7185 1.4050
H -1.8717 2.9719 1.2151
H -2.3034 1.4564 1.9944
H -3.2385 0.5881 -0.0904
H -3.9498 2.1574 0.2488
H -3.2969 1.9307 -2.1554
H -2.4278 3.2380 -1.3677
H -0.8740 1.8728 -2.7374
H -1.3360 0.4324 -1.8460
H -0.0173 2.9178 -0.6595
H 0.8078 1.4026 -0.9682

Rotational constants (GHz): 0.928, 0.251, 0.223